# Geometry (computed, isolated molecules, Å, at the energy minimum)

19
C5H10O3S
H -2.2023 1.9698 -1.2176
H 0.5022 -2.0900 1.7868
O 0.3644 1.2406 -1.9990
C -0.4734 -0.1233 0.0556
H -0.7507 0.7514 0.6433
H 1.3246 -1.2112 -0.3961
H 1.7129 1.0661 -0.4993
H -1.1524 -0.9509 0.2560
C 1.0496 -1.1583 1.7039
C 0.9863 -0.4943 0.3626
S -0.6424 0.2631 -1.6705
H -2.3635 1.2568 -2.8477
O -0.6920 -0.9658 -2.4056
H 1.7344 -1.1949 3.6864
O 1.8034 0.6498 0.3659
H -2.9825 0.3636 -1.4336
C -2.2172 1.0472 -1.7905
C 1.7225 -0.6711 2.7423
H 2.2761 0.2516 2.6570
SMILES: C=C[C@H](O)CS(C)(=O)=O

17
C4H9BO3
H -1.7186 2.2405 0.8345
C -1.1688 1.6299 0.1269
O 2.5300 -0.8112 0.9541
H -1.4632 -0.6973 -0.9847
H 3.1091 -1.4811 1.3232
C -1.4066 1.8025 -1.1741
H -0.8878 1.2356 -1.9366
B 1.3997 -1.3545 0.4274
H 0.3444 -2.8972 0.0638
O -0.7310 -1.2507 -0.7018
O 1.1906 -2.6931 0.4759
H -2.1220 2.5361 -1.5147
H 0.7930 0.1072 -1.0939
H 0.6605 1.2113 1.1349
C 0.3273 -0.3986 -0.2384
H -0.6661 0.1616 1.5767
C -0.1905 0.6591 0.7270
SMILES: C=CC[C@H](O)B(O)O

16
C5H8O3
H 1.4843 -1.6829 -0.0644
C 0.7005 -1.0375 0.3440
C -1.4193 0.1502 -0.2977
H -1.0787 1.6009 -1.7873
C 1.3536 0.2721 0.7239
C -1.6451 1.3108 -0.9117
O 1.9426 0.8780 -0.3148
H -2.4027 1.9955 -0.5592
H 0.1043 -0.4918 -1.6500
H 2.3172 1.7025 0.0198
C -0.3721 -0.8271 -0.7291
O 1.3482 0.7175 1.8429
H -0.8175 -1.8061 -0.9121
H 0.3352 -1.0361 2.2269
O 0.1462 -1.6295 1.4900
H -1.9968 -0.1167 0.5789
SMILES: C=CC[C@H](O)C(=O)O